# Conformers of NC(=O)[C@@H](c1cccc(C=O)c1N)[C@H](C(=O)O)C(F)F, calculated (gas phase, atoms numbered as in the SMILES, hydrogens last, machine-learned potential, ±0.1 kcal/mol)

conformer: shape | ΔE (kcal/mol)
- 1: H21-N1-C2-O3 180°; N1-C2-C4-C5 93°; C2-C4-C5-C6 -120°; C8-C9-C10-O11 180°; C9-C12-N13-H28 6°; hydrogen bond N13-H···O11 1.92 Å; hydrogen bond N13-H···O3 1.89 Å | 0.00
- 2: H21-N1-C2-O3 170°; N1-C2-C4-C5 71°; C2-C4-C5-C6 84°; C8-C9-C10-O11 -180°; C9-C12-N13-H28 12°; hydrogen bond N13-H···O11 1.91 Å | 0.26
- 3: H21-N1-C2-O3 10°; N1-C2-C4-C5 80°; C2-C4-C5-C6 58°; C8-C9-C10-O11 -179°; C9-C12-N13-H28 139°; hydrogen bond N13-H···O16 2.19 Å; hydrogen bond N13-H···O11 1.94 Å | 1.54
- 4: H21-N1-C2-O3 -4°; N1-C2-C4-C5 -102°; C2-C4-C5-C6 41°; C8-C9-C10-O11 -179°; C9-C12-N13-H28 -13°; hydrogen bond N1-H···O16 1.95 Å; hydrogen bond N13-H···O11 1.91 Å | 2.26
- 5: H21-N1-C2-O3 164°; N1-C2-C4-C5 84°; C2-C4-C5-C6 76°; C8-C9-C10-O11 180°; C9-C12-N13-H28 143°; hydrogen bond N13-H···O11 1.92 Å | 2.60